Calculated positions (Å), a molecule relaxed and distorted. Atoms in the order of the SMILES, hydrogens last

**CC#CC(=O)CCC(=O)Cl**

Relaxed:
atom x y z
C1 0.882 1.122 -3.677
C2 0.310 0.761 -2.388
C3 -0.183 0.452 -1.328
C4 -0.722 0.086 -0.034
O5 -1.867 -0.284 0.110
C6 0.237 0.218 1.130
C7 -0.366 -0.300 2.419
C8 -0.498 -1.797 2.403
O9 -0.063 -2.544 1.594
Cl10 -1.382 -2.409 3.826
H11 0.992 2.202 -3.749
H12 1.865 0.671 -3.796
H13 0.243 0.784 -4.489
H14 0.496 1.274 1.224
H15 1.157 -0.309 0.877
H16 -1.354 0.120 2.598
H17 0.254 -0.046 3.279

5.038 eV higher:
atom x y z
C1 0.735 1.090 -3.589
C2 0.350 0.636 -2.469
C3 -0.214 0.538 -1.380
C4 -0.722 0.121 -0.124
O5 -1.720 -0.255 0.018
C6 0.088 0.236 1.128
C7 -0.359 -0.199 2.444
C8 -0.538 -1.809 2.314
O9 0.023 -2.623 1.491
Cl10 -1.441 -2.393 3.938
H11 0.973 2.254 -3.755
H12 1.810 0.688 -3.741
H13 0.255 0.790 -4.484
H14 0.473 1.413 1.354
H15 1.199 -0.286 0.906
H16 -1.221 0.110 2.668
H17 0.261 -0.217 3.236